C48 fullerenes with a closed shell (±4 kcal/mol), calculated:

| cage | pairs of pentagons that share an edge | roundness (shortest over longest axis) | energy above the lowest C48 cage with a closed shell (kcal/mol) |
| --- | --- | --- | --- |
| C48 no. 36 | 11 | 0.65 | 95.5 |
| C48 no. 29 | 12 | 0.67 | 101.2 |
| C48 no. 5 | 15 | 0.56 | 170.3 |
| C48 no. 162 | 8 | 0.79 | 21.3 |
| C48 no. 106 | 10 | 0.73 | 74.1 |
| C48 no. 51 | 10 | 0.71 | 62.5 |
| C48 no. 168 | 8 | 0.79 | 18.0 |
| C48 no. 95 | 10 | 0.76 | 58.5 |

---

C50 fullerenes with a closed shell (from a machine-learned potential, ±17 kJ/mol):

{"cage": "C50 no. 225", "pairs of pentagons that share an edge": "7", "roundness (shortest over longest axis)": "0.76", "energy above the lowest C50 cage with a closed shell (kJ/mol)": "220"}
{"cage": "C50 no. 107", "pairs of pentagons that share an edge": "8", "roundness (shortest over longest axis)": "0.76", "energy above the lowest C50 cage with a closed shell (kJ/mol)": "250"}
{"cage": "C50 no. 154", "pairs of pentagons that share an edge": "10", "roundness (shortest over longest axis)": "0.77", "energy above the lowest C50 cage with a closed shell (kJ/mol)": "416"}
{"cage": "C50 no. 58", "pairs of pentagons that share an edge": "10", "roundness (shortest over longest axis)": "0.73", "energy above the lowest C50 cage with a closed shell (kJ/mol)": "428"}
{"cage": "C50 no. 197", "pairs of pentagons that share an edge": "10", "roundness (shortest over longest axis)": "0.81", "energy above the lowest C50 cage with a closed shell (kJ/mol)": "456"}
{"cage": "C50 no. 129", "pairs of pentagons that share an edge": "10", "roundness (shortest over longest axis)": "0.69", "energy above the lowest C50 cage with a closed shell (kJ/mol)": "464"}
{"cage": "C50 no. 120", "pairs of pentagons that share an edge": "10", "roundness (shortest over longest axis)": "0.70", "energy above the lowest C50 cage with a closed shell (kJ/mol)": "486"}
{"cage": "C50 no. 192", "pairs of pentagons that share an edge": "10", "roundness (shortest over longest axis)": "0.73", "energy above the lowest C50 cage with a closed shell (kJ/mol)": "529"}
{"cage": "C50 no. 23", "pairs of pentagons that share an edge": "11", "roundness (shortest over longest axis)": "0.63", "energy above the lowest C50 cage with a closed shell (kJ/mol)": "578"}
{"cage": "C50 no. 89", "pairs of pentagons that share an edge": "11", "roundness (shortest over longest axis)": "0.64", "energy above the lowest C50 cage with a closed shell (kJ/mol)": "586"}
{"cage": "C50 no. 43", "pairs of pentagons that share an edge": "11", "roundness (shortest over longest axis)": "0.66", "energy above the lowest C50 cage with a closed shell (kJ/mol)": "588"}
{"cage": "C50 no. 16", "pairs of pentagons that share an edge": "14", "roundness (shortest over longest axis)": "0.56", "energy above the lowest C50 cage with a closed shell (kJ/mol)": "798"}

---

C52 fullerenes with a closed shell (±0.17 eV):

cage,pairs of pentagons that share an edge,roundness (shortest over longest axis),energy above the lowest C52 cage with a closed shell (eV)
C52 no. 273,8,0.82,2.44
C52 no. 255,8,0.75,2.67
C52 no. 200,9,0.69,3.74
C52 no. 9,14,0.56,9.02

---

C56 fullerenes with a closed shell (from a machine-learned potential, ±17 kJ/mol):

| cage | pairs of pentagons that share an edge | roundness (shortest over longest axis) | energy above the lowest C56 cage with a closed shell (kJ/mol) |
| --- | --- | --- | --- |
| C56 no. 97 | 9 | 0.71 | 500 |
| C56 no. 916 | 4 | 0.83 | 0 |
| C56 no. 199 | 9 | 0.62 | 517 |
| C56 no. 302 | 10 | 0.69 | 579 |

---

C60 fullerenes with a closed shell (from a machine-learned potential, ±0.17 eV):

| cage | pairs of pentagons that share an edge | roundness (shortest over longest axis) | energy above the lowest C60 cage with a closed shell (eV) |
| --- | --- | --- | --- |
| C60 no. 895 | 6 | 0.79 | 5.43 |
| C60 no. 1630 | 7 | 0.76 | 6.68 |
| C60 no. 1036 | 7 | 0.75 | 6.87 |
| C60 no. 734 | 8 | 0.71 | 7.93 |

---

Isomers of C58 with a closed shell (from a machine-learned potential, ±17 kJ/mol):

cage	pairs of pentagons that share an edge	roundness (shortest over longest axis)	energy above the lowest C58 cage with a closed shell (kJ/mol)
C58 no. 1105	5	0.82	75
C58 no. 898	5	0.75	95
C58 no. 598	6	0.76	183
C58 no. 1161	6	0.79	197
C58 no. 1059	6	0.72	249
C58 no. 664	7	0.77	274
C58 no. 892	7	0.73	280
C58 no. 1126	7	0.74	302
C58 no. 696	8	0.81	358
C58 no. 942	7	0.71	382
C58 no. 514	8	0.66	387
C58 no. 683	8	0.71	389
C58 no. 459	8	0.67	396
C58 no. 532	8	0.69	396
C58 no. 322	9	0.70	400
C58 no. 513	8	0.65	405
C58 no. 283	8	0.65	435
C58 no. 351	9	0.65	453
C58 no. 155	10	0.69	497
C58 no. 718	9	0.74	499
C58 no. 479	8	0.64	506
C58 no. 412	9	0.68	514
C58 no. 183	10	0.62	615
C58 no. 49	11	0.65	624
C58 no. 331	10	0.63	627
C58 no. 127	11	0.62	662
C58 no. 59	11	0.58	695
C58 no. 107	10	0.59	739
C58 no. 67	12	0.57	749
C58 no. 19	12	0.56	756